Calculated positions (pm), a relaxed molecule. Atoms in no particular order

atom,x (pm),y (pm),z (pm)
H1,-167.8,-5.5,208.8
C2,192.1,-39.2,-108.8
C3,413.2,-121.0,-122.9
H4,-292.9,129.1,-37.1
H5,51.4,-86.6,194.5
H6,-113.7,98.0,-154.7
O7,303.0,-57.3,-184.7
H8,260.7,-128.8,75.1
C9,-32.4,48.1,-103.7
H10,491.3,-125.6,-198.1
N11,-504.4,163.0,108.5
H12,387.4,-222.2,-91.3
C13,179.8,-79.4,23.7
C14,-169.7,30.6,106.4
H15,448.6,-63.9,-36.9
C16,60.4,-55.1,91.3
C17,-282.4,90.2,63.4
H18,-574.4,165.1,182.3
H19,96.9,55.3,-275.2
C20,-397.8,105.9,150.2
C21,85.0,24.8,-172.2
H22,-387.2,66.2,251.5
C23,-47.4,8.3,30.1

SMILES: COc1ccc(/C=C/C=N)cc1